## Conformers of C=CC/C(=N/O)C(=O)OC, calculated (gas phase, atoms numbered as in the SMILES, hydrogens last, machine-learned potential, ±0.4 kJ/mol)

conformer: shape | energy above the lowest (kJ/mol)
1: C1-C2-C3-C4 114°; C2-C3-C4-N5 121°; C4-N5-O6-H16 -177°; C3-C4-C7-O8 -66°; C4-C7-O9-C10 -179° | 0.00
2: C1-C2-C3-C4 -14°; C2-C3-C4-N5 117°; C4-N5-O6-H16 -177°; C3-C4-C7-O8 -55°; C4-C7-O9-C10 -179° | 1.45
3: C1-C2-C3-C4 119°; C2-C3-C4-N5 125°; C4-N5-O6-H16 179°; C3-C4-C7-O8 101°; C4-C7-O9-C10 178° | 3.09
4: C1-C2-C3-C4 124°; C2-C3-C4-N5 -2°; C4-N5-O6-H16 -179°; C3-C4-C7-O8 -71°; C4-C7-O9-C10 180° | 5.15
5: C1-C2-C3-C4 125°; C2-C3-C4-N5 -2°; C4-N5-O6-H16 178°; C3-C4-C7-O8 73°; C4-C7-O9-C10 -179° | 5.57